# Isomers, computed (gas phase, 298.15 K)

## C8H10O3 (±0.5 kcal/mol)

| isomer | relative enthalpy (kcal/mol) |
| --- | --- |
| CC(=O)O/C=C/C=C/C=C/O | 0.6 |
| CO/C=C/C=C/C=C/C(=O)O | 0.0 |

## C8H14O3 (±0.5 kcal/mol)

| isomer | relative enthalpy (kcal/mol) |
| --- | --- |
| C#CC(CCOC)(OC)OC | 84.1 |
| C#CCCC(OC)(OC)OC | 70.9 |
| CC#CC(CCO)(OC)OC | 68.0 |
| C=CCCC(C=O)(OC)OC | 50.5 |
| C=CCC(CC=O)(OC)OC | 47.0 |
| COC/C=C\[C@@H](C=O)CCO | 45.8 |
| C=C(C)C(CC=O)(OC)OC | 44.8 |
| C=CC(CC(C)=O)(OC)OC | 41.4 |
| COCCC(=O)/C=C/CCO | 39.2 |
| CC/C=C/C(=O)OCCOC | 27.8 |
| CC(=O)O/C=C(\O)CC(C)C | 9.1 |
| COC(=O)/C=C(\O)CC(C)C | 0.0 |

## C10H12O (±0.2 kcal/mol)

| isomer | relative enthalpy (kcal/mol) |
| --- | --- |
| c1coc([C@@H]2C[C@@H]2C2CC2)c1 | 0.5 |
| c1coc([C@@H]2C[C@H]2C2CC2)c1 | 0.0 |

## C6H5F3O (±0.2 kcal/mol)

| isomer | relative enthalpy (kcal/mol) |
| --- | --- |
| O=C/C=C\C=C/C(F)(F)F | 6.0 |
| O=C/C=C/C=C\C(F)(F)F | 2.7 |
| O=C/C=C\C=C\C(F)(F)F | 2.6 |
| O=C/C=C/C=C/C(F)(F)F | 0.0 |

## C12H18SSi (±0.6 kcal/mol)

| isomer | relative enthalpy (kcal/mol) |
| --- | --- |
| C[Si](C)(C)/C(=C/c1cccs1)C1CC1 | 29.3 |
| C[Si](C)(C)/C=C/[C@@H]1C[C@@H]1c1cccs1 | 29.0 |
| CSc1cccc(/C=C/[Si](C)(C)C)c1 | 5.1 |
| C[Si](C)(C)[C@@H]1CCC=C1c1cccs1 | 4.6 |
| C[Si](C)(C)CC(=S)Cc1ccccc1 | 0.0 |

## C8H9BrO (±0.5 kcal/mol)

| isomer | relative enthalpy (kcal/mol) |
| --- | --- |
| C#CC[C@@H]1CC[C@H](Br)C1=O | 35.2 |
| CC#C[C@@H]1CC[C@@H](Br)C1=O | 33.9 |
| C#C[C@@H]1CCC(=O)[C@@H](Br)C1 | 32.2 |
| C#C[C@@H]1C[C@@H](Br)CCC1=O | 31.8 |
| BrCOCc1ccccc1 | 5.6 |
| BrCCOc1ccccc1 | 4.7 |
| COc1ccc(CBr)cc1 | 4.5 |
| C[C@@H](Br)Oc1ccccc1 | 0.0 |